## Calculated isomers (gas phase, 298.15 K)

### C15H18 (±0.2 kcal/mol)

isomer	ΔH relative to the lowest isomer listed (kcal/mol)
C#CCc1cccc(/C=C\C(C)(C)C)c1	5.2
C#CCc1cccc(/C=C/C(C)(C)C)c1	0.0

### C10H11NO3 (±0.6 kcal/mol)

isomer	ΔH relative to the lowest isomer listed (kcal/mol)
COc1cccc(/C=C/C[N+](=O)[O-])c1	103.2
O=[N+]([O-])C/C=C/c1cccc(CO)c1	97.4
O=[N+]([O-])c1cccc(/C=C/CCO)c1	96.1
Cc1cccc(C(=O)OCC(N)=O)c1	0.0

### C16H18F4S (±0.3 kcal/mol)

isomer	ΔH relative to the lowest isomer listed (kcal/mol)
C=Cc1cccc(S[C@]2(C(F)F)CCCC[C@H]2C(F)F)c1	1.1
C=Cc1cccc(S[C@]2(C(F)F)CCCC[C@@H]2C(F)F)c1	0.0

### C10H14NP (±0.5 kcal/mol)

isomer	ΔH relative to the lowest isomer listed (kcal/mol)
CP(C)[C@H]1N[C@@H]1c1ccccc1	9.2
Nc1ccc(C[P@H]C2CC2)cc1	8.2
C/C(=C\c1ccncc1)P(C)C	0.0

### C13H14N4O3S (±0.9 kcal/mol)

isomer	ΔH relative to the lowest isomer listed (kcal/mol)
O=C[C@]1(S(=O)(=O)c2nc[nH]n2)CCCc2ccccc2N1	17.1
O=C(CC(=O)N[C@H]1CCON1)Nc1ccc2ncsc2c1	0.0

### C16H22N2O (±0.3 kcal/mol)

isomer	ΔH relative to the lowest isomer listed (kcal/mol)
O=C(Nc1cccnc1)[C@H]1CC[C@H]2CCCC[C@H]2C1	8.3
O=C(Nc1cccnc1)[C@H]1CC[C@@H]2CCCC[C@@H]2C1	2.8
O=C(Nc1cccnc1)[C@H]1CC[C@H]2CCCC[C@@H]2C1	1.3
O=C(Nc1cccnc1)[C@H]1CC[C@@H]2CCCC[C@H]2C1	0.0

### C7H10N2O3 (±0.5 kcal/mol)

isomer	ΔH relative to the lowest isomer listed (kcal/mol)
C=C[C@H](N/C=C\[N+](=O)[O-])[C@@H]1CO1	136.3
C=CN1CC[C@H]([N+](=O)[O-])CC1=O	83.7
CC(=O)ON1CCO[C@H](C#N)C1	69.6
COCc1cc(NC(C)=O)no1	57.4
CC(=O)O[C@H]1CN(C#N)CCO1	36.3
COC(=O)CNC(=O)CCC#N	12.8
CC(=O)N[C@H](C#N)COC(C)=O	11.9
CC(=O)NC[C@H](C#N)CC(=O)O	0.0

### C12H20N4S (±0.3 kcal/mol)

isomer	ΔH relative to the lowest isomer listed (kcal/mol)
Cn1nc(CN)c(C[C@H]2CCC[C@@H]3SC[C@@H]23)n1	6.4
Cn1nc(CN)c(C[C@H]2CCC[C@H]3SC[C@H]23)n1	3.7
Cn1nc(CN)c(C[C@H]2CCC[C@H]3SC[C@@H]23)n1	0.3
Cn1nc(CN)c(C[C@H]2CCC[C@@H]3SC[C@H]23)n1	0.0